Computed enthalpies of homolysis (isolated molecules, 298.15 K, ±0.5 kcal/mol)

Cc1cnc(Cl)cc1Cl

{"bond": "C-H", "radicals_formed": "Cc1cnc(Cl)[c]c1Cl + [H] (hydrogen atom)", "enthalpy_of_homolysis_kcal_per_mol": 115.9}
{"bond": "C-H", "radicals_formed": "Cc1[c]nc(Cl)cc1Cl + [H] (hydrogen atom)", "enthalpy_of_homolysis_kcal_per_mol": 108.3}
{"bond": "C-C", "radicals_formed": "[CH3] (methyl radical) + Clc1[c]cnc(Cl)c1", "enthalpy_of_homolysis_kcal_per_mol": 107.9}
{"bond": "C-Cl", "radicals_formed": "Cc1[c]cc(Cl)nc1 + [Cl] (chlorine atom)", "enthalpy_of_homolysis_kcal_per_mol": 96.6}
{"bond": "C-Cl", "radicals_formed": "Cc1cn[c]cc1Cl + [Cl] (chlorine atom)", "enthalpy_of_homolysis_kcal_per_mol": 92.8}
{"bond": "C-H", "radicals_formed": "[CH2]c1cnc(Cl)cc1Cl + [H] (hydrogen atom)", "enthalpy_of_homolysis_kcal_per_mol": 90.5}

Cc1cnc(F)s1

{"bond": "C-F", "radicals_formed": "Cc1cn[c]s1 + [F] (fluorine atom)", "enthalpy_of_homolysis_kcal_per_mol": 122.8}
{"bond": "C-H", "radicals_formed": "Cc1[c]nc(F)s1 + [H] (hydrogen atom)", "enthalpy_of_homolysis_kcal_per_mol": 115.0}
{"bond": "C-C", "radicals_formed": "[CH3] (methyl radical) + Fc1nc[c]s1", "enthalpy_of_homolysis_kcal_per_mol": 109.9}
{"bond": "C-H", "radicals_formed": "[CH2]c1cnc(F)s1 + [H] (hydrogen atom)", "enthalpy_of_homolysis_kcal_per_mol": 88.2}